Heats of reaction (computed, gas phase, 298.15 K, ±0.6 to 1.1 kcal/mol)

reaction	ΔH (kcal/mol)
C(#CCC1CC1)CCc1ccccc1 + O[N+](=O)[O-] (nitric acid) -> O=[N+]([O-])c1ccccc1CCC#CCC1CC1 + O (water)	-28.4
CS(=O)(=O)COCC1CC1 + ClCl (chlorine) -> CS(=O)(=O)C(Cl)OCC1CC1 + Cl (hydrogen chloride)	-27.2
FC(F)(F)Oc1ccn(CCC2CCCC2)c1 + ClCl (chlorine) -> FC(F)(F)Oc1ccn(CCC2CCCC2Cl)c1 + Cl (hydrogen chloride)	-32.7
SCc1ccccc1 + O[N+](=O)[O-] (nitric acid) -> O=[N+]([O-])c1ccc(CS)cc1 + O (water)	-30.5
C=CC1NCOC1(S)OC(C=O)NC(=O)COC(F)(F)F + CO (methanol) -> C=CC1NCOC1(S)OC(NC(=O)COC(F)(F)F)C(O)OC	-10.1
C=CC(O)C(C)=O + NO (hydroxylamine) -> C=CC(O)C(C)=NO + O (water)	-9.1
CCc1cc(F)cc(S(C)(=O)=O)c1 + C (methane) -> CC (ethane) + Cc1cc(F)cc(S(C)(=O)=O)c1	2.8